**Calculated dissociation curves (gas phase, molecules kept rigid in the shapes that they have in contact, zero with the same shapes far apart, ±0.004 eV)**

C/C(Br)=N/O and c1ccsc1, O···S:

{"distance_angstrom": 3.29, "interaction_energy_ev": -0.113}
{"distance_angstrom": 3.49, "interaction_energy_ev": -0.186}
{"distance_angstrom": 3.69, "interaction_energy_ev": -0.204}
{"distance_angstrom": 3.89, "interaction_energy_ev": -0.193}
{"distance_angstrom": 4.09, "interaction_energy_ev": -0.170}
{"distance_angstrom": 4.39, "interaction_energy_ev": -0.132}
{"distance_angstrom": 4.69, "interaction_energy_ev": -0.098}
{"distance_angstrom": 5.19, "interaction_energy_ev": -0.057}
{"distance_angstrom": 5.69, "interaction_energy_ev": -0.034}
{"distance_angstrom": 6.69, "interaction_energy_ev": -0.012}
{"distance_angstrom": 7.69, "interaction_energy_ev": -0.005}
{"distance_angstrom": 9.69, "interaction_energy_ev": -0.001}

N=CCCCO and CO, O···H:

{"distance_angstrom": 1.46, "interaction_energy_ev": -0.078}
{"distance_angstrom": 1.66, "interaction_energy_ev": -0.268}
{"distance_angstrom": 1.86, "interaction_energy_ev": -0.308}
{"distance_angstrom": 2.06, "interaction_energy_ev": -0.287}
{"distance_angstrom": 2.26, "interaction_energy_ev": -0.247}
{"distance_angstrom": 2.56, "interaction_energy_ev": -0.187}
{"distance_angstrom": 2.86, "interaction_energy_ev": -0.138}
{"distance_angstrom": 3.36, "interaction_energy_ev": -0.085}
{"distance_angstrom": 3.86, "interaction_energy_ev": -0.055}
{"distance_angstrom": 4.86, "interaction_energy_ev": -0.027}
{"distance_angstrom": 5.86, "interaction_energy_ev": -0.015}
{"distance_angstrom": 7.86, "interaction_energy_ev": -0.007}

CC(=O)C(=O)O and CO, H···O:

{"distance_angstrom": 1.32, "interaction_energy_ev": -0.138}
{"distance_angstrom": 1.52, "interaction_energy_ev": -0.453}
{"distance_angstrom": 1.72, "interaction_energy_ev": -0.519}
{"distance_angstrom": 1.92, "interaction_energy_ev": -0.485}
{"distance_angstrom": 2.12, "interaction_energy_ev": -0.417}
{"distance_angstrom": 2.42, "interaction_energy_ev": -0.310}
{"distance_angstrom": 2.72, "interaction_energy_ev": -0.223}
{"distance_angstrom": 3.22, "interaction_energy_ev": -0.128}
{"distance_angstrom": 3.72, "interaction_energy_ev": -0.075}
{"distance_angstrom": 4.72, "interaction_energy_ev": -0.030}
{"distance_angstrom": 5.72, "interaction_energy_ev": -0.013}
{"distance_angstrom": 7.72, "interaction_energy_ev": -0.004}

CS[C@@H](Cl)CO and c1ccncc1, H···N:

{"distance_angstrom": 1.47, "interaction_energy_ev": -0.178}
{"distance_angstrom": 1.67, "interaction_energy_ev": -0.405}
{"distance_angstrom": 1.87, "interaction_energy_ev": -0.455}
{"distance_angstrom": 2.07, "interaction_energy_ev": -0.429}
{"distance_angstrom": 2.27, "interaction_energy_ev": -0.376}
{"distance_angstrom": 2.57, "interaction_energy_ev": -0.291}
{"distance_angstrom": 2.87, "interaction_energy_ev": -0.220}
{"distance_angstrom": 3.37, "interaction_energy_ev": -0.137}
{"distance_angstrom": 3.87, "interaction_energy_ev": -0.088}
{"distance_angstrom": 4.87, "interaction_energy_ev": -0.042}
{"distance_angstrom": 5.87, "interaction_energy_ev": -0.022}
{"distance_angstrom": 7.87, "interaction_energy_ev": -0.009}

[SiH3]C1=CCC1 and C=O, C···C:

{"distance_angstrom": 2.78, "interaction_energy_ev": -0.069}
{"distance_angstrom": 2.98, "interaction_energy_ev": -0.139}
{"distance_angstrom": 3.18, "interaction_energy_ev": -0.155}
{"distance_angstrom": 3.38, "interaction_energy_ev": -0.146}
{"distance_angstrom": 3.58, "interaction_energy_ev": -0.127}
{"distance_angstrom": 3.88, "interaction_energy_ev": -0.097}
{"distance_angstrom": 4.18, "interaction_energy_ev": -0.072}
{"distance_angstrom": 4.68, "interaction_energy_ev": -0.043}
{"distance_angstrom": 5.18, "interaction_energy_ev": -0.027}
{"distance_angstrom": 6.18, "interaction_energy_ev": -0.012}
{"distance_angstrom": 7.18, "interaction_energy_ev": -0.006}
{"distance_angstrom": 9.18, "interaction_energy_ev": -0.002}

C=COCOC and CCl, C···Cl:

{"distance_angstrom": 3.15, "interaction_energy_ev": -0.120}
{"distance_angstrom": 3.35, "interaction_energy_ev": -0.173}
{"distance_angstrom": 3.55, "interaction_energy_ev": -0.185}
{"distance_angstrom": 3.75, "interaction_energy_ev": -0.178}
{"distance_angstrom": 3.95, "interaction_energy_ev": -0.161}
{"distance_angstrom": 4.25, "interaction_energy_ev": -0.132}
{"distance_angstrom": 4.55, "interaction_energy_ev": -0.105}
{"distance_angstrom": 5.05, "interaction_energy_ev": -0.070}
{"distance_angstrom": 5.55, "interaction_energy_ev": -0.045}
{"distance_angstrom": 6.55, "interaction_energy_ev": -0.019}
{"distance_angstrom": 7.55, "interaction_energy_ev": -0.009}
{"distance_angstrom": 9.55, "interaction_energy_ev": -0.003}